# Interaction energies, calculated (isolated molecules, molecules kept rigid in the shapes that they have in contact, zero with the same shapes far apart, ±0.1 kcal/mol)

## [O-][N+]#CC1CC1 and CN(C)C, C···N

distance (Å): energy (kcal/mol)
2.93: -3.8
3.13: -6.1
3.33: -6.6
3.53: -6.3
3.73: -5.7
4.03: -4.5
4.33: -3.5
4.83: -2.2
5.33: -1.4
6.33: -0.6
7.33: -0.3
9.33: -0.1

## NCC[P@@H]CO and c1ccncc1, O···C

2.79: -4.6
2.99: -6.3
3.19: -6.8
3.39: -6.5
3.59: -6.0
3.89: -5.0
4.19: -4.0
4.69: -2.7
5.19: -1.8
6.19: -0.7
7.19: -0.3
9.19: -0.1

## C=C(C)CCN and Oc1ccccc1, C···C

3.02: -4.0
3.22: -6.9
3.42: -7.6
3.62: -7.2
3.82: -6.4
4.12: -5.0
4.42: -3.7
4.92: -2.2
5.42: -1.3
6.42: -0.5
7.42: -0.2
9.42: 0.0